## Calculated conformers (gas phase, atoms numbered as in the SMILES, hydrogens last, machine-learned potential, ±0.4 kJ/mol)

### C=C(C#N)CO/C=C/C#N

conformer: shape | relative energy (kJ/mol)
1: C1-C2-C5-O6 0°; C2-C5-O6-C7 -180°; C5-O6-C7-C8 0° | 0.00
2: C1-C2-C5-O6 -8°; C2-C5-O6-C7 -81°; C5-O6-C7-C8 5° | 1.97
3: C1-C2-C5-O6 -119°; C2-C5-O6-C7 -178°; C5-O6-C7-C8 -1° | 2.97
4: C1-C2-C5-O6 134°; C2-C5-O6-C7 -75°; C5-O6-C7-C8 0° | 5.44
5: C1-C2-C5-O6 -1°; C2-C5-O6-C7 179°; C5-O6-C7-C8 177° | 6.92

### C=C(C#N)CO/C=C\C#N

1: C1-C2-C5-O6 132°; C2-C5-O6-C7 -74°; C5-O6-C7-C8 -15° | 0.00
2: C1-C2-C5-O6 0°; C2-C5-O6-C7 -176°; C5-O6-C7-C8 -179° | 2.03
3: C1-C2-C5-O6 -123°; C2-C5-O6-C7 -174°; C5-O6-C7-C8 -5° | 2.75
4: C1-C2-C5-O6 -1°; C2-C5-O6-C7 179°; C5-O6-C7-C8 1° | 3.95
5: C1-C2-C5-O6 -3°; C2-C5-O6-C7 -83°; C5-O6-C7-C8 4° | 4.84